Proton affinities of N#Cc1cscc1Br (computed, isolated molecules, 298.15 K, ±1.9 kJ/mol)

{"ion_formed": "[NH+]#Cc1cscc1Br", "atom": "N", "proton_affinity_kj_per_mol": 804.9}